Snake of single atoms of C, C12, computed

Start (Å):
C (-0.02, -0.01, -0.02); C (0.88, 1.35, -0.02); C (2.02, 2.18, -0.01); C (3.35, 1.20, 0.14); C (4.21, -0.18, -0.04); C (5.24, -1.71, 0.08); C (6.60, -2.09, -0.04); C (7.67, -1.00, 0.01); C (8.49, 0.43, -0.00); C (9.54, 1.77, -0.00); C (10.96, 1.87, -0.04); C (12.02, 0.67, -0.03)

Relaxed: C12
Energy released: 509 kcal/mol, ±2%